Calculated reaction enthalpies from bond strengths (gas phase, 298.15 K, bond dissociation enthalpies in kcal/mol, ±0.5 kcal/mol)

CC1OCNCC1O + hydrogen ([H][H]) → methane (C) + OC1CNCOC1; broken C-C in CC1OCNCC1O 87.5, H-H in hydrogen ([H][H]) 104.1; formed C-H in methane (C) 104.7, C-H in OC1CNCOC1 96.0; ΔH 191.6 - 200.7 = -9.1 kcal/mol

NC(CC1CC1)c1ccco1 + chlorine (ClCl) → chloromethylcyclopropane (ClCC1CC1) + NC(Cl)c1ccco1; broken C-C in NC(CC1CC1)c1ccco1 67.4, Cl-Cl in chlorine (ClCl) 57.8; formed C-Cl in chloromethylcyclopropane (ClCC1CC1) 82.3, C-Cl in NC(Cl)c1ccco1 66.8; ΔH 125.2 - 149.1 = -23.9 kcal/mol